Computed enthalpies of homolysis (isolated molecules, 298.15 K, some bonds left out, ±0.02 eV)

COC(CF)(CF)OC:

bond,radicals formed,enthalpy of homolysis (eV)
C-O,[CH3] + COC([O])(CF)CF,3.604
C-O,C[O] + CO[C](CF)CF,3.708
C-C,CO[C](CF)OC + [CH2]F,3.724
C-H,[CH2]OC(CF)(CF)OC + [H],4.116
C-H,COC([CH]F)(CF)OC + [H],4.357
C-F,[CH2]C(CF)(OC)OC + [F],4.797

COC(CN(C)C)OC:

bond,radicals formed,enthalpy of homolysis (eV)
C-N,C[N]CC(OC)OC + [CH3],3.373
C-N,[CH2]C(OC)OC + C[N]C,3.413
C-C,CO[CH]OC + [CH2]N(C)C,3.415
C-O,C[O] + CO[CH]CN(C)C,3.790
C-H,COC([CH]N(C)C)OC + [H],3.934
C-H,[CH2]N(C)CC(OC)OC + [H],3.988
C-H,CO[C](CN(C)C)OC + [H],4.101
C-H,[CH2]OC(CN(C)C)OC + [H],4.206

COC(CO)(CS)OC:

bond,radicals formed,enthalpy of homolysis (eV)
C-S,[CH2]C(CO)(OC)OC + [SH],3.281
C-O,[CH3] + COC([O])(CO)CS,3.508
C-C,CO[C](CO)OC + [CH2]S,3.527
C-C,CO[C](CS)OC + [CH2]O,3.603
C-O,C[O] + CO[C](CO)CS,3.708
S-H,COC(CO)(C[S])OC + [H],3.765
C-H,COC([CH]S)(CO)OC + [H],4.052
C-H,COC([CH]O)(CS)OC + [H],4.088
C-O,[CH2]C(CS)(OC)OC + [OH],4.156
C-H,[CH2]OC(CO)(CS)OC + [H],4.198
O-H,COC(C[O])(CS)OC + [H],4.567

COC(CS(C)=O)OC:

bond,radicals formed,enthalpy of homolysis (eV)
C-S,COC(C[S]=O)OC + [CH3],2.342
C-S,[CH2]C(OC)OC + C[S]=O,2.348
C-O,[CH3] + COC([O])CS(C)=O,3.525
C-O,C[O] + CO[CH]CS(C)=O,3.703
C-C,CO[CH]OC + [CH2]S(C)=O,3.807
C-H,CO[C](CS(C)=O)OC + [H],4.034
C-H,[CH2]OC(CS(C)=O)OC + [H],4.185
C-H,COC([CH]S(C)=O)OC + [H],4.320
C-H,[CH2]S(=O)CC(OC)OC + [H],4.413

COC(C[N+](=O)[O-])OC:

bond,radicals formed,enthalpy of homolysis (eV)
C-N,[CH2]C(OC)OC + O=[N+][O-],2.651
C-O,[CH3] + COC([O])C[N+](=O)[O-],3.664
C-O,C[O] + CO[CH]C[N+](=O)[O-],3.746
C-C,CO[CH]OC + [CH2][N+](=O)[O-],3.819
C-H,CO[C](C[N+](=O)[O-])OC + [H],4.127
C-H,[CH2]OC(C[N+](=O)[O-])OC + [H],4.228
C-H,COC([CH][N+](=O)[O-])OC + [H],4.366

COC(C[SiH3])OC:

bond,radicals formed,enthalpy of homolysis (eV)
C-O,[CH3] + COC([O])C[SiH3],3.579
C-C,CO[CH]OC + [CH2][SiH3],3.761
C-Si,[CH2]C(OC)OC + [SiH3],3.801
C-O,C[O] + CO[CH]C[SiH3],3.824
Si-H,COC(C[SiH2])OC + [H],4.022
C-H,CO[C](C[SiH3])OC + [H],4.137
C-H,[CH2]OC(C[SiH3])OC + [H],4.207
C-H,COC([CH][SiH3])OC + [H],4.304

COC(N)(CCN)OC:

bond,radicals formed,enthalpy of homolysis (eV)
C-O,[CH3] + COC(N)([O])CCN,3.668
C-C,[CH2]C(N)(OC)OC + [CH2]N,3.673
C-N,[CH2]CC(N)(OC)OC + [NH2],3.739
C-C,CO[C](N)OC + [CH2]CN,3.845
C-O,C[O] + CO[C](N)CCN,3.933
C-N,CO[C](CCN)OC + [NH2],3.939
C-H,COC(N)(C[CH]N)OC + [H],3.949
C-H,[CH2]OC(N)(CCN)OC + [H],4.200
N-H,COC(N)(CC[NH])OC + [H],4.349
C-H,COC(N)([CH]CN)OC + [H],4.392
N-H,COC([NH])(CCN)OC + [H],4.566

COCC(C)(OC)OC:

bond,radicals formed,enthalpy of homolysis (eV)
C-O,COCC(C)([O])OC + [CH3],3.488
C-O,[CH3] + COC(C)(C[O])OC,3.620
C-C,[CH2]OC + CO[C](C)OC,3.622
C-O,C[O] + [CH2]C(C)(OC)OC,3.729
C-C,COC[C](OC)OC + [CH3],3.810
C-O,COC[C](C)OC + C[O],3.859
C-H,CO[CH]C(C)(OC)OC + [H],4.148
C-H,[CH2]OCC(C)(OC)OC + [H],4.174
C-H,[CH2]OC(C)(COC)OC + [H],4.176
C-H,[CH2]C(COC)(OC)OC + [H],4.494